Tautomers (computed, gas phase, 298.15 K, ±0.4 kcal/mol)

| tautomer A | tautomer B | ΔH (A to B) (kcal/mol) | ΔG (A to B) (kcal/mol) |
| --- | --- | --- | --- |
| C=NOC(=O)C=C(C)O | C=NOC(=O)CC(C)=O | 2.5 | 1.7 |
| C=NOC(=O)CC(=C)O | C=NOC(=O)CC(C)=O | -10.1 | -10.5 |
| C=NOC(O)=CC(C)=O | C=NOC(=O)CC(C)=O | -3.6 | -4.1 |
| C=NOC(O)=CC(=C)O | C=NOC(=O)CC(C)=O | -26.0 | -26.4 |
| C=NOC(=O)CC(=N)O | C=NOC(=O)CC(N)=O | -13.1 | -13.2 |
| C=NOC(O)=CC(N)=O | C=NOC(=O)CC(N)=O | -9.5 | -9.3 |
| C=NOC(=O)C=C(N)O | C=NOC(=O)CC(N)=O | -6.2 | -7.3 |
| C=NOC(O)=CC(=N)O | C=NOC(=O)CC(N)=O | -21.1 | -22.4 |
| C=NOC(O)=CC1CO1 | C=NOC(=O)CC1CO1 | -17.3 | -17.8 |
| C=NOC(O)=CCC | C=NOC(=O)CCC | -21.6 | -21.6 |
| C=NOC(O)=CCC#N | C=NOC(=O)CCC#N | -21.0 | -20.9 |
| C=NOC(O)=CCCO | C=NOC(=O)CCCO | -21.2 | -20.8 |
| C=NOC(O)=CCN | C=NOC(=O)CCN | -18.6 | -18.9 |
| C=NOC(O)=CCO | C=NOC(=O)CCO | -22.8 | -22.4 |
| C=NOC(O)=CCc1ccccc1 | C=NOC(=O)CCc1ccccc1 | -21.4 | -21.3 |
| C=NOC(O)=CF | C=NOC(=O)CF | -23.1 | -22.8 |
| C=NOC(O)=CN | C=NOC(=O)CN | -19.6 | -20.0 |
| C=NOC(O)C=N | C=NOC(=O)CN | -16.1 | -16.7 |
| C=NOC(O)=CN=C(C)O | C=NOC(=O)CNC(C)=O | -30.0 | -30.7 |
| C=NOC(O)=CNC(=C)O | C=NOC(=O)CNC(C)=O | -46.9 | -47.2 |
| C=NOC(O)=CNC(C)=O | C=NOC(=O)CNC(C)=O | -20.7 | -20.6 |
| C=NOC(=O)CN=C(C)O | C=NOC(=O)CNC(C)=O | -13.8 | -15.0 |